Reaction enthalpies from bond strengths (calculated, isolated molecules, 298.15 K, bond dissociation enthalpies in kJ/mol, machine-learned potential, ±1.9 kJ/mol):

NC(CF)CC=O + O -> O=CCC(O)CF + N: ΔH 6 kJ/mol
  broken: C-N in NC(CF)CC=O 366, O-H in O 496
  formed: C-O in O=CCC(O)CF 407, N-H in N 449